## Bond dissociation enthalpies (calculated, gas phase, 298.15 K, some bonds left out, ±2 kJ/mol)

### C=CCc1cccc(C=CCO)c1

bond,radicals formed,bond dissociation enthalpy (kJ/mol)
C-O,[CH2]C=Cc1cccc(CC=C)c1 + [OH] (hydroxyl radical),313.4
C-H,C=CCc1cccc(C=C[CH]O)c1 + [H] (hydrogen atom),318.0
C-H,C=C[CH]c1cccc(C=CCO)c1 + [H] (hydrogen atom),341.9
C-C,[CH2]C=C (allyl radical) + OCC=Cc1c[c]ccc1,369.4
C-C,[CH]=C (vinyl radical) + [CH2]c1cccc(C=CCO)c1,370.6
C-C,[CH]=Cc1cccc(CC=C)c1 + [CH2]O,409.5
C-H,C=CCc1cccc([C]=CCO)c1 + [H] (hydrogen atom),435.6
O-H,C=CCc1cccc(C=CC[O])c1 + [H] (hydrogen atom),442.4
C-H,C=[C]Cc1cccc(C=CCO)c1 + [H] (hydrogen atom),450.9
C-H,C=CCc1cccc(C=[C]CO)c1 + [H] (hydrogen atom),458.0
C-H,[CH]=CCc1cccc(C=CCO)c1 + [H] (hydrogen atom),468.2
C-H,C=CCc1[c]c(C=CCO)ccc1 + [H] (hydrogen atom),469.5
C-H,C=CCc1cc[c]c(C=CCO)c1 + [H] (hydrogen atom),470.4
C-H,C=CCc1c[c]cc(C=CCO)c1 + [H] (hydrogen atom),470.9
C-H,C=CCc1[c]ccc(C=CCO)c1 + [H] (hydrogen atom),473.2
C-C,C=CCc1c[c]ccc1 + [CH]=CCO,488.6

### CC(C)CC=NCC(=O)O

bond,radicals formed,bond dissociation enthalpy (kJ/mol)
C-N,CC(C)CC=[N] + [CH2]C(=O)O,293.6
C-C,C[CH]C (isopropyl radical) + [CH2]C=NCC(=O)O,322.8
C-C,[CH2]N=CCC(C)C + O=[C]O,338.2
C-H,CC(C)CC=N[CH]C(=O)O + [H] (hydrogen atom),350.7
C-H,CC(C)[CH]C=NCC(=O)O + [H] (hydrogen atom),366.8
C-C,[CH3] (methyl radical) + C[CH]CC=NCC(=O)O,371.4
C-C,[CH2]C(C)C + [CH]=NCC(=O)O,388.5
C-H,C[C](C)CC=NCC(=O)O + [H] (hydrogen atom),406.8
C-H,CC(C)C[C]=NCC(=O)O + [H] (hydrogen atom),411.4
C-H,[CH2]C(C)CC=NCC(=O)O + [H] (hydrogen atom),427.1
C-O,CC(C)CC=NC[C]=O + [OH] (hydroxyl radical),461.6
O-H,CC(C)CC=NCC([O])=O + [H] (hydrogen atom),462.9

### O=[N+]([O-])c1c[nH]c2cc(CO)ccc12

bond,radicals formed,bond dissociation enthalpy (kJ/mol)
C-O,[CH2]c1ccc2c([N+](=O)[O-])c[nH]c2c1 + [OH] (hydroxyl radical),339.6
C-N,O=[N+][O-] + OCc1ccc2[c]c[nH]c2c1,339.8
C-H,O=[N+]([O-])c1c[nH]c2cc([CH]O)ccc12 + [H] (hydrogen atom),344.9
N-H,O=[N+]([O-])C1=C[N]c2cc(CO)ccc21 + [H] (hydrogen atom),397.8
C-C,O=[N+]([O-])c1c[nH]c2c[c]ccc12 + [CH2]O,417.8
O-H,[O]Cc1ccc2c([N+](=O)[O-])c[nH]c2c1 + [H] (hydrogen atom),437.8
C-H,O=[N+]([O-])c1c[nH]c2cc(CO)[c]cc12 + [H] (hydrogen atom),473.6
C-H,O=[N+]([O-])c1c[nH]c2[c]c(CO)ccc12 + [H] (hydrogen atom),481.0
C-H,O=[N+]([O-])c1c[nH]c2cc(CO)c[c]c12 + [H] (hydrogen atom),481.4
C-H,O=[N+]([O-])c1[c][nH]c2cc(CO)ccc12 + [H] (hydrogen atom),510.2

### NC(=O)c1cc(S)ccc1C(=O)O

bond,radicals formed,bond dissociation enthalpy (kJ/mol)
S-H,NC(=O)c1cc([S])ccc1C(=O)O + [H] (hydrogen atom),342.2
C-S,NC(=O)c1c[c]ccc1C(=O)O + [SH] (sulfanyl radical),369.5
C-N,[NH2] (amino radical) + O=[C]c1cc(S)ccc1C(=O)O,406.0
C-C,N[C]=O + O=C(O)c1[c]cc(S)cc1,406.6
C-C,NC(=O)c1[c]ccc(S)c1 + O=[C]O,425.0
C-O,NC(=O)c1cc(S)ccc1[C]=O + [OH] (hydroxyl radical),454.2
O-H,NC(=O)c1cc(S)ccc1C([O])=O + [H] (hydrogen atom),459.2
C-H,NC(=O)c1[c]c(S)ccc1C(=O)O + [H] (hydrogen atom),467.9
N-H,[NH]C(=O)c1cc(S)ccc1C(=O)O + [H] (hydrogen atom),472.3
C-H,NC(=O)c1cc(S)c[c]c1C(=O)O + [H] (hydrogen atom),473.1
C-H,NC(=O)c1cc(S)[c]cc1C(=O)O + [H] (hydrogen atom),473.8

### CC(=O)c1cc(C(N)=O)on1

bond,radicals formed,bond dissociation enthalpy (kJ/mol)
C-C,[CH3] (methyl radical) + NC(=O)c1cc([C]=O)no1,373.4
C-H,[CH2]C(=O)c1cc(C(N)=O)on1 + [H] (hydrogen atom),401.0
C-C,C[C]=O (acetyl radical) + NC(=O)c1c[c]no1,424.9
C-N,CC(=O)c1cc([C]=O)on1 + [NH2] (amino radical),430.8
C-C,CC(=O)c1c[c]on1 + N[C]=O,447.8
N-H,CC(=O)c1cc(C([NH])=O)on1 + [H] (hydrogen atom),481.1
C-H,CC(=O)c1[c]c(C(N)=O)on1 + [H] (hydrogen atom),519.9

### CCc1c[nH]c(C(=O)OC)n1

bond,radicals formed,bond dissociation enthalpy (kJ/mol)
C-C,[CH3] (methyl radical) + [CH2]c1c[nH]c(C(=O)OC)n1,333.0
C-H,C[CH]c1c[nH]c(C(=O)OC)n1 + [H] (hydrogen atom),372.3
C-O,CCc1c[nH]c(C([O])=O)n1 + [CH3] (methyl radical),374.8
C-H,[CH2]OC(=O)c1nc(CC)c[nH]1 + [H] (hydrogen atom),415.3
N-H,CCC1=C[N]C(C(=O)OC)=N1 + [H] (hydrogen atom),415.7
C-O,CCc1c[nH]c([C]=O)n1 + C[O] (methoxy radical),423.7
C-H,[CH2]Cc1c[nH]c(C(=O)OC)n1 + [H] (hydrogen atom),426.8
C-C,[CH2]C (ethyl radical) + COC(=O)c1n[c]c[nH]1,455.0
C-C,CCc1c[nH][c]n1 + CO[C]=O,468.6
C-H,CCc1[c][nH]c(C(=O)OC)n1 + [H] (hydrogen atom),503.3

### CC1=CCC1

bond,radicals formed,bond dissociation enthalpy (kJ/mol)
C-H,[CH2]C1=CCC1 + [H] (hydrogen atom),364.4
C-H,CC1=C[CH]C1 + [H] (hydrogen atom),382.5
C-H,CC1=CC[CH]1 + [H] (hydrogen atom),383.2
C-C,[CH3] (methyl radical) + [C]1=CCC1,437.0